**Calculated geometry (gas phase, Å, at the energy minimum)**

19
C5H9NO4
C 0.533 -2.159 -0.972
H 1.246 0.176 -0.883
H -1.174 3.648 -0.598
H -0.566 -2.559 1.535
H -0.561 -0.849 2.000
H -0.393 3.656 0.992
N 0.422 0.123 -0.309
O 0.426 2.341 -0.390
H 0.456 4.350 -0.416
C -0.073 -1.601 1.385
O -1.332 1.277 0.563
C -0.172 -1.169 -0.077
H 0.463 -3.942 -1.510
C -0.222 3.575 -0.078
H -1.225 -1.144 -0.364
O -0.053 -3.366 -0.932
O 1.512 -1.922 -1.631
H 0.971 -1.684 1.683
C -0.259 1.249 0.001
SMILES: COC(=O)N[C@H](C)C(=O)O